Calculated electron affinities of radicals (gas phase, 298.15 K, machine-learned potential, ±0.5 kcal/mol):

{"radical": "C=CC=C[NH]", "anion": "C=CC=C[NH-]", "electron_affinity_kcal_per_mol": 33.0}
{"radical": "[CH2]C(=O)NC=CC=C", "anion": "C=CC=CNC([CH2-])=O", "electron_affinity_kcal_per_mol": 48.8}
{"radical": "C=CC=C[N]C(C)=O", "anion": "C=CC=C[N-]C(C)=O", "electron_affinity_kcal_per_mol": 55.2}
{"radical": "C=CC=CP([O])(=O)O", "anion": "C=CC=CP(=O)([O-])O", "electron_affinity_kcal_per_mol": 99.2}